Conformers of CO[C@H]1C[C@@H](NOP(C)C)C[C@H]1[C@@](C)(Cl)[C@H](F)Br, calculated (gas phase, atoms numbered as in the SMILES, hydrogens last, from a machine-learned potential, ±0.1 kcal/mol)

| conformer | shape | ΔE (kcal/mol) |
| --- | --- | --- |
| 1 | C1-O2-C3-C4 70°; C4-C5-N6-O7 -53°; C5-N6-O7-P8 -115°; N6-O7-P8-C9 180°; C11-C12-C13-C14 -67°; hydrogen bond N6-H···O2 2.22 Å | 0.00 |
| 2 | C1-O2-C3-C4 83°; C4-C5-N6-O7 173°; C5-N6-O7-P8 125°; N6-O7-P8-C9 -50°; C11-C12-C13-C14 58°; hydrogen bond N6-H···O2 2.29 Å | 0.67 |
| 3 | C1-O2-C3-C4 84°; C4-C5-N6-O7 174°; C5-N6-O7-P8 109°; N6-O7-P8-C9 85°; C11-C12-C13-C14 59°; hydrogen bond N6-H···O2 2.29 Å | 1.44 |
| 4 | C1-O2-C3-C4 70°; C4-C5-N6-O7 45°; C5-N6-O7-P8 146°; N6-O7-P8-C9 176°; C11-C12-C13-C14 54° | 2.51 |
| 5 | C1-O2-C3-C4 66°; C4-C5-N6-O7 68°; C5-N6-O7-P8 -137°; N6-O7-P8-C9 -51°; C11-C12-C13-C14 -57° | 2.52 |